Isomers, calculated (gas phase, 298.15 K):

**C4H8FNO (±0.17 kcal/mol)**

isomer: relative enthalpy (kcal/mol)
COC[C@H]1C[N@]1F: 0.0
COC[C@H]1C[N@@]1F: 0.9

**C13H16ClNO4S (±0.9 kcal/mol)**

CCO/C(=N/c1cc(Cl)c(C(=O)O)s1)[C@H]1CCCOC1: 0.0
CC[C@H](n1cc2c(Cl)c(OC)ccc2c1O)S(C)(=O)=O: 17.5

**C6H9NO5 (±0.2 kcal/mol)**

CC(=O)O[C@H]1CO[C@@H]([N+](=O)[O-])C1: 0.0
CC(=O)O[C@H]1CO[C@H]([N+](=O)[O-])C1: 0.7

**C6H10O2 (±0.18 kcal/mol)**

CO/C(C)=C/[C@H]1CO1: 0.0
CO/C(C)=C\[C@H]1CO1: 1.2

**C17H21ClN2O4 (±0.3 kcal/mol)**

COC(=O)c1cccc([C@H](O)[C@H]2C[C@@H](/N=N/[C@H]3CC[C@H](Cl)C3)O2)c1: 0.0
COC(=O)c1cccc([C@H](O)[C@H]2C[C@H](/N=N/[C@H]3CC[C@H](Cl)C3)O2)c1: 1.1

**C4H8BFO3 (±0.19 kcal/mol)**

OB(O)CO/C=C/CF: 0.0
OB(O)CO/C=C\CF: 1.7

**C12H9NO2 (±0.7 kcal/mol)**

O=C(O)c1ccc(-c2ccccc2)nc1: 0.0
O=C(Oc1cccnc1)c1ccccc1: 16.4
N#Cc1ccc(CC=C=CC(=O)O)cc1: 43.2

**C5H9NO2 (±0.4 kcal/mol)**

CC(=O)CCC(=N)O: 0.0
C=CC[C@H](N)C(=O)O: 4.1
NC[C@H]1C[C@@H]1C(=O)O: 9.0
NCCC(=O)CC=O: 14.8
O[C@H]1C[C@H]2NC[C@H]2O1: 31.0
O=CN1C[C@H]1CCO: 34.2
C#CC(O)(O)CCN: 42.9
O/N=C/OC1CCC1: 65.0